A distorted molecule: calculated positions (Å) and forces (meV/Å, ±9); atoms in the order of the SMILES, hydrogens last

Clc1ccc(C[C@H](Cl)C2CC2)cc1

Energy above the relaxed shape: 5848 meV

atom x y z Fx Fy Fz
Cl1 0.456 -0.448 -4.790 393 617 -1477
C2 -0.052 -0.324 -3.220 -1214 -5463 5058
C3 -0.693 0.724 -2.563 1099 2227 -1333
C4 -1.096 0.825 -1.241 1575 -9750 -716
C5 -1.162 -0.458 -0.443 2155 1835 -4138
C6 -1.507 -0.568 0.949 -1563 10413 -2223
C7 -0.442 -0.458 1.837 7299 1657 2683
Cl8 -0.938 -0.697 3.557 14 -19 -470
C9 0.470 1.016 1.779 -2771 -6774 119
C10 1.465 0.997 0.762 2635 5687 -784
C11 1.830 1.000 2.241 2751 -2338 2796
C12 -0.618 -1.589 -1.043 1591 2140 -5618
C13 -0.023 -1.729 -2.394 -3492 11287 3019
H14 -0.707 1.671 -3.126 -133 -384 113
H15 -1.428 1.580 -0.761 -2169 5564 2479
H16 -2.247 0.435 1.116 1489 -2664 68
H17 -1.984 -1.327 1.180 -4971 -7203 1675
H18 0.378 -1.266 1.596 -1479 1299 649
H19 -0.134 1.763 2.041 -2200 3119 450
H20 1.819 0.189 0.247 81 -2122 -1297
H21 1.732 2.029 0.224 -732 -2411 1044
H22 2.181 1.881 2.799 -132 -311 -771
H23 2.312 -0.002 2.786 -1507 2519 -1804
H24 -0.602 -2.497 -0.668 -370 -4026 2895
H25 0.226 -2.519 -2.888 1650 -4899 -2414